## Proton affinities of O=C(CO)OCO (computed, isolated molecules, 298.15 K, ±0.4 kcal/mol)

ion formed      atom  proton affinity (kcal/mol)
OCOC(=[OH+])CO  O     196.9
O=C(CO)[OH+]CO  O     178.6